**Heats of reaction, calculated (gas phase, 298.15 K, ±4 kJ/mol)**

reaction	reaction enthalpy (kJ/mol)
O=C(Nc1ccc(C(F)(F)C(=O)O)c(Cl)c1)c1ccccc1 + hydrogen chloride, Cl -> O=C(Nc1ccc(C(F)(F)C(=O)O)cc1)c1ccccc1 + chlorine, ClCl	110
O=C(O)CS(=O)(=O)NCc1ccccc1[N+](=O)[O-] + water, O -> O=C(O)CS(=O)(=O)NCc1ccccc1 + nitric acid, O[N+](=O)[O-]	112